Reaction enthalpies from bond strengths (computed, gas phase, 298.15 K, bond dissociation enthalpies in kcal/mol, ±0.4 kcal/mol)

C=CCC=NO + C (methane) → C=CC (propene) + CC=NO
Broken: C-C in C=CCC=NO 85.7, C-H in C (methane) 104.7
Formed: C-C in C=CC (propene) 101.1, C-H in CC=NO 87.8
ΔH = 190.4 - 188.9 = 1.5 kcal/mol

CC(F)Cl + C (methane) → CC(C)(F)Cl + [H][H] (hydrogen)
Broken: C-H in CC(F)Cl 98.1, C-H in C (methane) 104.7
Formed: C-C in CC(C)(F)Cl 92.0, H-H in [H][H] (hydrogen) 104.1
ΔH = 202.8 - 196.1 = 6.7 kcal/mol

O=C(O)c1ccc(F)s1 + O (water) → O=C(O)c1ccc(O)s1 + F (hydrogen fluoride)
Broken: C-F in O=C(O)c1ccc(F)s1 124.1, O-H in O (water) 118.6
Formed: C-O in O=C(O)c1ccc(O)s1 111.5, F-H in F (hydrogen fluoride) 136.3
ΔH = 242.7 - 247.8 = -5.1 kcal/mol